Calculated tautomeric equilibria (isolated molecules, 298.15 K, machine-learned potential, ±2 kJ/mol)

tautomer A: tautomer B | ΔH (A to B) (kJ/mol) | ΔG (A to B) (kJ/mol)
- OC=C(O)C=CC(O)C(F)F: O=C(C=CC(O)C(F)F)CO | -23.3 | -28.4
- O=CC(O)C=CC(O)C(F)F: O=C(C=CC(O)C(F)F)CO | -22.1 | -23.1
- OC(C=CC(O)Cc1ccccc1)=C(F)F: O=C(C=CC(O)Cc1ccccc1)C(F)F | -63.8 | -64.5
- OC(C=CC(O)F)=CCl: O=C(C=CC(O)F)CCl | -15.2 | -17.3